Calculated enthalpies of homolysis (gas phase, 298.15 K, ±0.5 kcal/mol)

O=C(O)Cc1cccc(OO)c1

| bond | radicals formed | enthalpy of homolysis (kcal/mol) |
| --- | --- | --- |
| O-O | [O]c1cccc(CC(=O)O)c1 + hydroxyl radical, [OH] | 22.7 |
| C-C | O=[C]O + [CH2]c1cccc(OO)c1 | 79.6 |
| C-O | O=C(O)Cc1c[c]ccc1 + [O]O | 83.6 |
| C-H | O=C(O)[CH]c1cccc(OO)c1 + hydrogen atom, [H] | 84.0 |
| O-H | [O]Oc1cccc(CC(=O)O)c1 + hydrogen atom, [H] | 86.4 |
| C-C | [CH2]C(=O)O + OOc1c[c]ccc1 | 98.1 |
| C-O | O=[C]Cc1cccc(OO)c1 + hydroxyl radical, [OH] | 108.7 |
| O-H | [O]C(=O)Cc1cccc(OO)c1 + hydrogen atom, [H] | 109.1 |
| C-H | O=C(O)Cc1c[c]cc(OO)c1 + hydrogen atom, [H] | 113.0 |
| C-H | O=C(O)Cc1[c]ccc(OO)c1 + hydrogen atom, [H] | 113.8 |
| C-H | O=C(O)Cc1[c]c(OO)ccc1 + hydrogen atom, [H] | 114.5 |
| C-H | O=C(O)Cc1cc[c]c(OO)c1 + hydrogen atom, [H] | 115.0 |

CC(=O)CC(=N)CC(F)F

| bond | radicals formed | enthalpy of homolysis (kcal/mol) |
| --- | --- | --- |
| C-C | acetyl radical, C[C]=O + [CH2]C(=N)CC(F)F | 73.5 |
| C-C | [CH2]C(C)=O + N=[C]CC(F)F | 83.2 |
| C-C | [CH2]C(=N)CC(C)=O + F[CH]F | 85.8 |
| C-C | methyl radical, [CH3] + N=C(C[C]=O)CC(F)F | 85.8 |
| C-H | CC(=O)[CH]C(=N)CC(F)F + hydrogen atom, [H] | 87.4 |
| C-C | CC(=O)C[C]=N + [CH2]C(F)F | 90.2 |
| N-H | CC(=O)CC(=[N])CC(F)F + hydrogen atom, [H] | 91.3 |
| C-H | CC(=O)CC(=N)[CH]C(F)F + hydrogen atom, [H] | 93.2 |
| C-H | [CH2]C(=O)CC(=N)CC(F)F + hydrogen atom, [H] | 96.5 |
| C-H | CC(=O)CC(=N)C[C](F)F + hydrogen atom, [H] | 101.8 |
| C-F | CC(=O)CC(=N)C[CH]F + fluorine atom, [F] | 121.1 |

CC(=O)NCC(=O)CCc1ccccc1

| bond | radicals formed | enthalpy of homolysis (kcal/mol) |
| --- | --- | --- |
| C-C | [CH2]C(=O)CNC(C)=O + benzyl radical, [CH2]c1ccccc1 | 72.4 |
| C-C | [CH2]NC(C)=O + O=[C]CCc1ccccc1 | 79.1 |
| C-H | CC(=O)N[CH]C(=O)CCc1ccccc1 + hydrogen atom, [H] | 81.1 |
| C-C | CC(=O)NC[C]=O + [CH2]Cc1ccccc1 | 87.7 |
| C-H | CC(=O)NCC(=O)C[CH]c1ccccc1 + hydrogen atom, [H] | 88.6 |
| C-C | methyl radical, [CH3] + O=[C]NCC(=O)CCc1ccccc1 | 88.7 |
| C-N | CC([NH])=O + [CH2]C(=O)CCc1ccccc1 | 91.6 |
| C-H | CC(=O)NCC(=O)[CH]Cc1ccccc1 + hydrogen atom, [H] | 93.4 |
| C-N | acetyl radical, C[C]=O + [NH]CC(=O)CCc1ccccc1 | 97.4 |
| C-H | [CH2]C(=O)NCC(=O)CCc1ccccc1 + hydrogen atom, [H] | 99.0 |
| C-C | [CH2]CC(=O)CNC(C)=O + phenyl radical, [c]1ccccc1 | 103.3 |
| N-H | CC(=O)[N]CC(=O)CCc1ccccc1 + hydrogen atom, [H] | 109.9 |
| C-H | CC(=O)NCC(=O)CCc1c[c]ccc1 + hydrogen atom, [H] | 112.7 |
| C-H | CC(=O)NCC(=O)CCc1[c]cccc1 + hydrogen atom, [H] | 112.9 |
| C-H | CC(=O)NCC(=O)CCc1cc[c]cc1 + hydrogen atom, [H] | 113.0 |